Calculated enthalpies of isomers (gas phase, 298.15 K)

**C15H19NO2 (±0.03 eV)**

{"isomer": "Cc1ccc([C@@H]2C(=O)NC(=O)[C@H]2C(C)(C)C)cc1", "enthalpy_above_the_lowest_of_these_ev": 0.000}
{"isomer": "CC(=O)N[C@@H]1C[C@H](Cc2ccccc2)CCC1=O", "enthalpy_above_the_lowest_of_these_ev": 0.507}
{"isomer": "CC(=O)N[C@@H]1CCC(=O)[C@H](Cc2ccccc2)C1", "enthalpy_above_the_lowest_of_these_ev": 0.609}
{"isomer": "C=C[C@@H](CC(=O)O)C[C@H](C=C)c1ccc(N)cc1", "enthalpy_above_the_lowest_of_these_ev": 1.820}
{"isomer": "C=C[C@@H](C[C@H](C=C)c1ccc(N)cc1)C(=O)OC", "enthalpy_above_the_lowest_of_these_ev": 2.297}
{"isomer": "C=C[C@@H](OC/C=C\\NC(C)=O)c1ccc(C)cc1", "enthalpy_above_the_lowest_of_these_ev": 2.329}
{"isomer": "C=C[C@@H](CC(C)=O)OC/C=C/c1ccc(N)cc1", "enthalpy_above_the_lowest_of_these_ev": 2.828}
{"isomer": "C=C[C@@H](CC(C)=O)N/C=C/c1ccc(OC)cc1", "enthalpy_above_the_lowest_of_these_ev": 3.038}

**C9H9F2N (±0.02 eV)**

{"isomer": "FC(F)[C@@H]1CCc2cccnc21", "enthalpy_above_the_lowest_of_these_ev": 0.000}
{"isomer": "Fc1cncc2c1[C@@H](F)CCC2", "enthalpy_above_the_lowest_of_these_ev": 0.294}
{"isomer": "C=CC(F)(F)c1cccc(N)c1", "enthalpy_above_the_lowest_of_these_ev": 0.536}
{"isomer": "C=Cc1ccc(N)cc1C(F)F", "enthalpy_above_the_lowest_of_these_ev": 0.586}
{"isomer": "C=CN(c1ccccc1)C(F)F", "enthalpy_above_the_lowest_of_these_ev": 0.856}

**C10H8ClNO4 (±0.011 eV)**

{"isomer": "O=C1OC[C@@H]([N+](=O)[O-])[C@@H]1c1ccc(Cl)cc1", "enthalpy_above_the_lowest_of_these_ev": 0.000}
{"isomer": "O=C1OC[C@@H]([N+](=O)[O-])[C@H]1c1ccc(Cl)cc1", "enthalpy_above_the_lowest_of_these_ev": 0.018}

**C9H14O4 (±0.01 eV)**

{"isomer": "COC(=O)[C@@H]1COC(=O)[C@H]1C(C)C", "enthalpy_above_the_lowest_of_these_ev": 0.000}
{"isomer": "COC(=O)[C@@H]1COC(=O)[C@@H]1C(C)C", "enthalpy_above_the_lowest_of_these_ev": 0.093}